## Computed conformers of O=C(CCCCSC1CCSCC1)[C@]1(NO)CSC[C@@H]1CO (isolated molecules, atoms numbered as in the SMILES, hydrogens last, from a machine-learned potential, ±0.4 kJ/mol)

conformer	shape	ΔE (kJ/mol)
1	O1-C2-C3-C4 -95°; C2-C3-C4-C5 56°; C3-C4-C5-C6 -175°; C4-C5-C6-S7 72°; C5-C6-S7-C8 -129°	0.00
2	O1-C2-C3-C4 8°; C2-C3-C4-C5 71°; C3-C4-C5-C6 -178°; C4-C5-C6-S7 -68°; C5-C6-S7-C8 170°; S7 on C8 equatorial; hydrogen bond O16-H···O1 1.89 Å	0.13
3	O1-C2-C3-C4 -62°; C2-C3-C4-C5 178°; C3-C4-C5-C6 179°; C4-C5-C6-S7 180°; C5-C6-S7-C8 175°; S7 on C8 equatorial; hydrogen bond N15-H···O22 2.21 Å	1.85
4	O1-C2-C3-C4 -64°; C2-C3-C4-C5 176°; C3-C4-C5-C6 -69°; C4-C5-C6-S7 -171°; C5-C6-S7-C8 -70°; S7 on C8 equatorial; hydrogen bond O16-H···O22 1.98 Å	10.26
5	O1-C2-C3-C4 -68°; C2-C3-C4-C5 180°; C3-C4-C5-C6 -62°; C4-C5-C6-S7 -175°; C5-C6-S7-C8 102°; S7 on C8 axial	11.44